**Proton affinities, calculated (gas phase, 298.15 K, from a machine-learned potential, ±0.5 kcal/mol)**

**OOCCOc1ccccc1**

| ion formed | atom | proton affinity (kcal/mol) |
| --- | --- | --- |
| OOCC[OH+]c1ccccc1 | O | 198.8 |

**OOCCc1ccc(C(F)(F)F)cc1**

| ion formed | atom | proton affinity (kcal/mol) |
| --- | --- | --- |
| O[OH+]CCc1ccc(C(F)(F)F)cc1 | O | 182.7 |
| [OH2+]OCCc1ccc(C(F)(F)F)cc1 | O | 180.0 |

**OOCCc1cccs1**

| ion formed | atom | proton affinity (kcal/mol) |
| --- | --- | --- |
| O[OH+]CCc1cccs1 | O | 189.0 |
| [OH2+]OCCc1cccs1 | O | 187.4 |

**C#CC(C)OS(C)(=O)=O**

| ion formed | atom | proton affinity (kcal/mol) |
| --- | --- | --- |
| C#CC(C)OS(C)(=O)=[OH+] | O | 194.6 |
| C#CC(C)[OH+]S(C)(=O)=O | O | 179.1 |

**C#CCCCOS(C)(=O)=O**

| ion formed | atom | proton affinity (kcal/mol) |
| --- | --- | --- |
| C#CCCCOS(C)(=O)=[OH+] | O | 199.4 |
| C#CCCC[OH+]S(C)(=O)=O | O | 186.9 |

**C=CCC(C)OS(C)(=O)=O**

| ion formed | atom | proton affinity (kcal/mol) |
| --- | --- | --- |
| C=CCC(C)OS(C)(=O)=[OH+] | O | 200.7 |
| C=CCC(C)[OH+]S(C)(=O)=O | O | 186.9 |

**CC(=O)C(C)OS(C)(=O)=O**

| ion formed | atom | proton affinity (kcal/mol) |
| --- | --- | --- |
| CC(=[OH+])C(C)OS(C)(=O)=O | O | 202.6 |
| CC(=O)C(C)OS(C)(=O)=[OH+] | O | 201.8 |

**CC(=O)CCCOS(C)(=O)=O**

| ion formed | atom | proton affinity (kcal/mol) |
| --- | --- | --- |
| CC(=[OH+])CCCOS(C)(=O)=O | O | 211.8 |

**CC(=O)NCCOS(C)(=O)=O**

| ion formed | atom | proton affinity (kcal/mol) |
| --- | --- | --- |
| CC(=[OH+])NCCOS(C)(=O)=O | O | 219.3 |

**CC(Br)OS(C)(=O)=O**

| ion formed | atom | proton affinity (kcal/mol) |
| --- | --- | --- |
| CC(Br)OS(C)(=O)=[OH+] | O | 187.7 |
| CC(Br)[OH+]S(C)(=O)=O | O | 171.2 |

**CC(C)(C)CCOS(C)(=O)=O**

| ion formed | atom | proton affinity (kcal/mol) |
| --- | --- | --- |
| CC(C)(C)CCOS(C)(=O)=[OH+] | O | 193.3 |
| CC(C)(C)CC[OH+]S(C)(=O)=O | O | 182.4 |

**CC(C)C(C)OS(C)(=O)=O**

| ion formed | atom | proton affinity (kcal/mol) |
| --- | --- | --- |
| CC(C)C(C)OS(C)(=O)=[OH+] | O | 195.2 |
| CC(C)C(C)[OH+]S(C)(=O)=O | O | 182.9 |